## Conformers (computed, gas phase, atoms numbered as in the SMILES, hydrogens last, ±0.4 kJ/mol)

### CS(=O)(=O)[C@@H]1C[C@@H](C2CC2)CO1

conformer,shape,energy above the lowest (kJ/mol)
1,C1-S2-C5-C6 173°; C6-C7-C8-C9 -157°,0.0
2,C1-S2-C5-C6 174°; C6-C7-C8-C9 -87°,0.2
3,C1-S2-C5-C6 174°; C6-C7-C8-C9 160°,3.9
4,C1-S2-C5-C6 174°; C6-C7-C8-C9 -45°,5.2
5,C1-S2-C5-C6 170°; C6-C7-C8-C9 43°,5.8

### CS(=O)(=O)[C@@H]1C[C@H](C2CC2)CO1

conformer,shape,energy above the lowest (kJ/mol)
1,C1-S2-C5-C6 174°; C6-C7-C8-C9 158°,0.0
2,C1-S2-C5-C6 174°; C6-C7-C8-C9 -45°,2.6
3,C1-S2-C5-C6 171°; C6-C7-C8-C9 157°,6.9
4,C1-S2-C5-C6 168°; C6-C7-C8-C9 36°,15.7

### Cc1ccc2nncc(/C=N\O)c2c1

conformer,shape,energy above the lowest (kJ/mol)
1,C8-C9-C10-N11 -37°; C10-N11-O12-H22 -177°,0.0
2,C8-C9-C10-N11 -121°; C10-N11-O12-H22 177°,0.9
3,C8-C9-C10-N11 37°; C10-N11-O12-H22 177°,3.0

### FC(F)/C=N/CCc1ccccc1

conformer,shape,energy above the lowest (kJ/mol)
1,F1-C2-C4-N5 -120°; C4-N5-C6-C7 -107°; N5-C6-C7-C8 67°; C6-C7-C8-C9 83°,0.0
2,F1-C2-C4-N5 121°; C4-N5-C6-C7 -119°; N5-C6-C7-C8 -178°; C6-C7-C8-C9 85°,3.2

### N#C[C@@H](SCC=O)S(=O)(=O)c1cc([C@@H](O)OC=O)c(S)c(NO)n1

conformer,shape,energy above the lowest (kJ/mol)
1,C2-C3-S4-C5 -152°; C3-S4-C5-C6 67°; S4-C5-C6-O7 -96°; C2-C3-S8-O9 -173°; C3-S8-C11-C12 131°; hydrogen bond O15-H···O18 2.21 Å; hydrogen bond O23-H···N24 1.99 Å,0.0
2,C2-C3-S4-C5 49°; C3-S4-C5-C6 115°; S4-C5-C6-O7 124°; C2-C3-S8-O9 -65°; C3-S8-C11-C12 93°; hydrogen bond O15-H···O18 2.20 Å; hydrogen bond O23-H···N24 1.94 Å,5.0
3,C2-C3-S4-C5 -128°; C3-S4-C5-C6 -59°; S4-C5-C6-O7 106°; C2-C3-S8-O9 65°; C3-S8-C11-C12 121°; hydrogen bond O15-H···O18 2.22 Å; hydrogen bond O23-H···N24 1.93 Å,5.3
4,C2-C3-S4-C5 -170°; C3-S4-C5-C6 49°; S4-C5-C6-O7 0°; C2-C3-S8-O9 -48°; C3-S8-C11-C12 118°; hydrogen bond O15-H···O18 2.20 Å; hydrogen bond O23-H···N24 2.00 Å,13.7
5,C2-C3-S4-C5 -68°; C3-S4-C5-C6 -66°; S4-C5-C6-O7 4°; C2-C3-S8-O9 56°; C3-S8-C11-C12 134°; hydrogen bond O15-H···O18 2.21 Å,14.7

### CS[C@@H]1CCCN[C@@H]1OC(=O)[C@H]1CC[C@@H](S(C)(=O)=O)CC1

conformer,shape,energy above the lowest (kJ/mol)
1,C1-S2-C3-C4 -82°; N7-C8-O9-C10 73°; C8-O9-C10-O11 -2°; O9-C10-C12-C13 -46°; C14-C15-S16-C17 -58°,0.0
2,C1-S2-C3-C4 -89°; N7-C8-O9-C10 169°; C8-O9-C10-O11 -5°; O9-C10-C12-C13 167°; C14-C15-S16-C17 -166°; S2 on C3 axial; O9 on C8 equatorial; C10 on C12 equatorial; S16 on C15 axial,5.1
3,C1-S2-C3-C4 -149°; N7-C8-O9-C10 163°; C8-O9-C10-O11 3°; O9-C10-C12-C13 79°; C14-C15-S16-C17 -168°; S2 on C3 axial; O9 on C8 equatorial; C10 on C12 equatorial; S16 on C15 axial,10.5
4,C1-S2-C3-C4 -82°; N7-C8-O9-C10 171°; C8-O9-C10-O11 -3°; O9-C10-C12-C13 94°; C14-C15-S16-C17 56°; S2 on C3 axial; O9 on C8 equatorial; C10 on C12 equatorial; S16 on C15 axial,15.1
5,C1-S2-C3-C4 -53°; N7-C8-O9-C10 159°; C8-O9-C10-O11 -4°; O9-C10-C12-C13 150°; C14-C15-S16-C17 -66°,19.1